Geometry (computed, gas phase, Å, at the energy minimum)

38
C9H19N5O3S2
O -0.91 3.09 -2.71
H -2.29 1.01 -1.72
H 2.53 -2.52 3.79
C 1.51 -0.65 4.19
H 0.80 -1.07 4.90
H -2.25 -1.18 -3.02
O -2.41 -0.57 0.18
N 0.62 1.73 0.97
C -1.66 0.85 -2.60
H -1.23 1.54 -0.08
H -0.18 -2.26 -1.91
H -2.24 1.18 -3.46
H 2.33 -0.20 4.74
H -0.43 3.12 -0.16
N 0.38 1.59 -1.37
C -0.27 2.04 -0.14
N 0.28 -1.57 1.50
H 0.21 1.51 -3.40
N 1.54 2.47 -1.57
C -0.64 -2.31 0.95
H -0.12 3.64 -2.59
H 0.33 2.25 1.79
H 2.21 1.92 -2.09
S -1.75 -1.74 -0.31
H 1.94 2.55 -0.63
C -0.63 -1.31 -1.61
H 0.13 -0.66 -1.17
H 1.00 0.14 3.63
O -2.52 -2.89 -0.69
H -0.67 -0.74 -3.65
C 2.04 -1.72 3.24
N 0.56 -3.58 2.60
H 2.76 -1.28 2.55
S -0.68 -3.90 1.57
C 0.94 -2.33 2.43
C -0.45 1.76 -2.56
C -1.33 -0.63 -2.78
H 0.56 0.74 1.19
SMILES: CCc1nsc(S(=O)(=O)CCC[C@@H](O)N(N)CN)n1

53
C19H30ClNOS
C 0.04 0.78 0.09
H 2.40 2.71 -1.66
H -0.56 -2.87 -4.10
C -0.64 -2.21 -3.24
C 0.40 1.00 2.70
C -1.34 1.61 0.08
N 2.34 -3.07 1.58
C 0.38 0.02 -2.42
H -0.95 -0.85 -0.94
H -0.71 3.07 1.61
C -0.75 -3.20 2.74
C -1.19 3.03 0.63
C -2.38 0.83 0.92
C 0.25 0.07 1.49
H 0.12 -4.06 0.95
C -1.93 1.77 -1.32
H 0.61 0.40 3.59
H 1.81 1.17 -3.54
H -0.74 -2.55 0.68
H -2.13 0.81 1.97
C 2.73 -0.64 1.72
Cl -4.03 1.53 0.87
H -0.95 -2.23 3.18
H -2.24 0.82 -1.76
H 1.23 2.56 0.49
C 1.40 -0.92 1.53
H 0.68 2.76 -1.97
H 3.19 0.33 1.85
H -0.49 1.59 2.90
C 1.23 -2.35 1.47
H 2.14 1.11 0.12
C -0.08 -3.07 1.37
C 1.49 2.11 -1.61
H -2.17 3.49 0.72
C 1.62 0.89 -2.50
H -0.46 0.56 -2.89
H -0.64 -0.54 1.66
H -0.10 -3.76 3.42
S 3.63 -2.07 1.78
H 1.23 1.69 2.57
H -1.59 -1.68 -3.25
H 0.76 -1.09 -0.67
C 0.53 -1.25 -3.23
H -1.24 2.26 -2.00
H -0.60 -2.82 -2.33
C 0.02 -0.35 -0.97
H -2.49 -0.18 0.55
O 1.55 -1.50 -3.85
H -2.82 2.39 -1.26
H -1.70 -3.74 2.65
H -0.61 3.64 -0.05
C 1.26 1.69 -0.16
H 2.48 0.30 -2.18
SMILES: CCc1nscc1[C@@H](C)[C@@]1(C(C)(C)CCl)CCC[C@@H](C(C)=O)C1

53
C19H30ClNOS
H 2.63 -1.09 4.48
C 2.92 0.51 -0.09
H 3.14 -0.50 0.24
H 2.92 0.00 -2.54
C 1.64 0.61 -0.94
O 0.04 0.75 4.06
H 2.86 1.16 0.78
H -1.58 -1.07 -2.84
C 0.40 0.52 1.37
H 2.55 2.22 -2.03
H -3.19 -1.73 -3.09
H -2.45 1.24 -3.34
C 0.98 -2.24 0.56
C 1.64 2.06 -1.45
C 1.62 -0.87 4.80
H 0.03 -1.64 -1.31
C 0.84 -1.90 2.03
H -2.02 2.80 -0.76
Cl 0.83 -0.17 -3.53
C -3.01 -0.60 -1.33
H 1.65 2.76 -0.62
C -2.97 0.27 0.78
S -4.38 -0.67 0.68
H 1.62 -0.31 5.73
H 1.11 -1.82 4.96
H -0.31 3.02 -0.42
H 0.80 2.28 -2.10
H -2.71 0.13 -4.69
H 2.00 -1.34 -1.87
H 0.70 -3.28 0.39
H 0.77 1.54 1.51
H 3.77 0.85 -0.68
H -0.62 0.53 1.75
H -4.05 0.55 -3.62
C -2.64 -0.85 -2.76
C -0.97 0.92 -0.71
H 2.24 -0.30 2.18
H -0.87 0.93 -1.79
C 1.16 -0.42 2.29
H -2.71 0.80 1.68
C 1.96 -0.29 -2.14
C -2.28 0.21 -0.41
H 2.03 -2.15 0.25
H 1.48 -2.54 2.64
H -1.38 2.42 0.83
C -1.16 2.38 -0.23
C -2.98 0.34 -3.66
H -0.94 -1.53 0.12
C 0.32 0.18 -0.14
C 0.86 -0.09 3.75
H -0.19 -2.10 2.34
N -4.14 -1.13 -0.88
C 0.06 -1.34 -0.26
SMILES: CCc1nscc1[C@@H](C)[C@]1(C(C)(C)CCl)CCC[C@H](C(C)=O)C1